Enthalpies of isomers of C15H15FO2, computed (gas phase, 298.15 K, ±0.03 eV)

isomer: relative enthalpy (eV)
- OCCc1cccc(OCc2cccc(F)c2)c1: 0.000
- Fc1ccc(COCOCc2ccccc2)cc1: 0.299
- COc1ccc(COCc2ccc(F)cc2)cc1: 0.464